Calculated positions (Å), relaxed molecules. Atoms in no particular order

Positions:
H1 -1.027 0.586 -1.816
H2 -2.199 -1.361 1.044
C3 -0.547 0.823 -0.864
H4 2.717 -0.195 1.912
H5 -0.396 1.900 -0.822
C6 0.821 0.152 -0.831
O7 1.667 1.768 0.733
N8 2.118 -0.419 1.139
N9 -1.762 -1.036 0.192
H10 -0.928 0.565 1.232
C11 -1.448 0.401 0.287
O12 0.753 -1.257 -0.951
H13 1.414 0.517 -1.671
H14 -0.075 -1.521 -0.512
H15 -2.345 1.026 0.301
H16 2.085 -1.347 0.757
H17 -2.427 -1.196 -0.554
C18 1.579 0.592 0.425

Bonds of each atom but hydrogen, with their lengths:
C3: H1 1.092, H5 1.088, C6 1.524, C11 1.521
C6: C3 1.524, O12 1.416, H13 1.091, C18 1.532
O7: C18 1.219
N8: H4 1.003, H16 1.004, C18 1.350
N9: H2 1.011, C11 1.474, H17 1.012
C11: C3 1.521, N9 1.474, H10 1.091, H15 1.093
O12: C6 1.416, H14 0.974
C18: C6 1.532, O7 1.219, N8 1.350

Double bond: O7=C18

C6 [C@H]: H13, O12, C18 anticlockwise seen from C3

SMILES: NCC[C@H](O)C(N)=O

Atoms in the order of the SMILES: N9, C11, C3, C6, O12, C18, N8, O7

Positions:
H1 -3.057 0.098 -1.653
H2 -1.534 1.570 -0.574
H3 -4.530 -0.489 0.196
H4 4.341 -0.284 -0.071
O5 1.000 1.475 0.600
C6 2.827 0.990 -0.783
H7 -1.604 -1.197 0.732
H8 -4.786 -1.551 -1.008
N9 -4.106 -1.242 -0.329
H10 2.572 1.836 -1.410
H11 0.964 -0.028 -0.806
C12 4.079 0.553 -0.703
H13 -2.523 -1.581 -1.616
C14 2.012 -0.676 0.871
C15 2.283 -1.562 1.642
H16 -0.134 0.280 1.861
C17 -0.257 1.117 1.168
H18 2.529 -2.339 2.323
H19 4.866 1.028 -1.268
H20 -0.557 1.996 1.736
C21 1.649 0.399 -0.064
C22 -1.280 0.783 0.129
C23 -2.895 -0.763 -0.995
C24 -1.862 -0.413 0.026

Bonds of each atom but hydrogen, with their lengths:
O5: C17 1.425, C21 1.421
C6: H10 1.083, C12 1.328, C21 1.501
N9: H3 1.011, H8 1.009, C23 1.463
C12: H4 1.081, C6 1.328, H19 1.079
C14: C15 1.205, C21 1.470
C15: C14 1.205, H18 1.062
C17: O5 1.425, H16 1.094, H20 1.089, C22 1.496
C21: O5 1.421, C6 1.501, H11 1.096, C14 1.470
C22: H2 1.085, C17 1.496, C24 1.334
C23: H1 1.096, N9 1.463, H13 1.092, C24 1.494
C24: H7 1.086, C22 1.334, C23 1.494

Double bonds: C6=C12, C22=C24
Triple bond: C14#C15

C21 [C@H]: H11, C6, O5 anticlockwise seen from C14
C22=C24 E: C17 and C23 on opposite sides

SMILES: C#C[C@H](C=C)OC/C=C/CN

Atoms in the order of the SMILES: C15, C14, C21, C6, C12, O5, C17, C22, C24, C23, N9

Positions:
H1 1.385 -2.061 1.029
N2 -2.786 -0.195 0.455
H3 -1.215 -2.748 -0.519
H4 -0.762 -3.368 1.132
O5 0.857 1.289 -1.144
H6 1.178 0.893 0.852
H7 0.838 2.586 0.457
C8 -0.685 -2.574 0.406
H9 2.524 2.517 -1.217
H10 2.850 0.810 -0.846
C11 -0.900 1.321 0.454
H12 -1.474 2.031 -0.143
H13 -0.678 -1.022 1.984
H14 -1.123 1.519 1.505
C15 0.575 1.550 0.213
H16 -1.228 -0.293 -0.960
H17 0.926 -1.440 -0.624
O18 -3.482 -0.539 -0.470
C19 2.222 1.488 -1.432
H20 2.365 1.287 -2.489
C21 -1.338 -0.096 0.107
C22 0.597 -1.794 0.341
C23 -0.642 -1.159 0.911

Bonds of each atom but hydrogen, with their lengths:
N2: O18 1.208, C21 1.493
O5: C15 1.410, C19 1.409
C8: H3 1.080, H4 1.079, C22 1.502, C23 1.503
C11: H12 1.091, H14 1.092, C15 1.512, C21 1.523
C15: O5 1.410, H6 1.097, H7 1.096, C11 1.512
O18: N2 1.208
C19: O5 1.409, H9 1.094, H10 1.094, H20 1.085
C21: N2 1.493, C11 1.523, H16 1.091, C23 1.504
C22: H1 1.080, C8 1.502, H17 1.079, C23 1.504
C23: C8 1.503, H13 1.082, C21 1.504, C22 1.504

Double bond: N2=O18

C21 [C@H]: H16, N2, C23 anticlockwise seen from C11

SMILES: COCC[C@H](N=O)C1CC1

Atoms in the order of the SMILES: C19, O5, C15, C11, C21, N2, O18, C23, C22, C8

Positions:
C1 -1.270 1.060 -0.110
H2 -2.889 3.255 -0.032
C3 0.996 -2.813 -1.572
H4 1.696 -3.628 -1.704
C5 -3.028 2.567 0.793
C6 -0.430 -3.069 -1.752
H7 -1.247 1.769 -0.937
C8 -1.423 -2.008 -2.157
C9 2.569 0.973 1.805
H10 2.766 3.006 1.141
N11 4.884 0.945 2.971
H12 1.380 -1.812 -1.724
C13 2.135 2.130 1.154
C14 -0.993 -0.632 -1.722
O15 -1.655 -0.233 -0.623
H16 0.564 3.028 0.011
H17 -0.079 -1.042 1.179
H18 2.111 -1.059 2.322
H19 -2.465 0.757 1.708
C20 1.766 -0.167 1.820
C21 0.529 -0.149 1.191
H22 -3.761 2.829 1.542
C23 -2.323 1.443 0.881
H24 -0.730 -4.076 -2.016
H25 -1.512 -2.004 -3.243
C26 0.901 2.136 0.524
C27 3.849 0.957 2.451
C28 0.094 1.001 0.538
H29 -2.394 -2.241 -1.722
O30 -0.158 0.034 -2.278
O31 0.120 -2.957 -0.440

Bonds of each atom but hydrogen, with their lengths:
C1: H7 1.090, O15 1.443, C23 1.496, C28 1.511
C3: H4 1.082, C6 1.460, H12 1.083, O31 1.439
C5: H2 1.083, H22 1.080, C23 1.330
C6: C3 1.460, C8 1.509, H24 1.083, O31 1.427
C8: C6 1.509, C14 1.506, H25 1.090, H29 1.089
C9: C13 1.397, C20 1.395, C27 1.434
N11: C27 1.158
C13: C9 1.397, H10 1.080, C26 1.386
C14: C8 1.506, O15 1.344, O30 1.204
O15: C1 1.443, C14 1.344
C20: C9 1.395, H18 1.080, C21 1.388
C21: H17 1.080, C20 1.388, C28 1.392
C23: C1 1.496, C5 1.330, H19 1.084
C26: C13 1.386, H16 1.083, C28 1.393
C27: C9 1.434, N11 1.158
C28: C1 1.511, C21 1.392, C26 1.393
O30: C14 1.204
O31: C3 1.439, C6 1.427

Double bonds: C5=C23, C14=O30
Triple bond: N11#C27
Aromatic bonds: C9:C13, C9:C20, C13:C26, C20:C21, C21:C28, C26:C28

C1 [C@H]: H7, O15, C28 anticlockwise seen from C23

SMILES: C=C[C@H](OC(=O)C[C@H]1CO1)c1ccc(C#N)cc1

Atoms in the order of the SMILES: C5, C23, C1, O15, C14, O30, C8, C6, C3, O31, C28, C26, C13, C9, C27, N11, C20, C21